**Electron affinities of radicals, computed (isolated molecules, 298.15 K, ±0.5 kcal/mol)**

| radical | anion | electron affinity (kcal/mol) |
| --- | --- | --- |
| O=CC1CC[N]CNC1 | O=CC1CC[N-]CNC1 | 27.7 |
| O=CC1CCNC[N]C1 | O=CC1CCNC[N-]C1 | 30.8 |
| O=C[C]1CCS1 | O=C[C-]1CCS1 | 33.9 |
| O=C[C]1CCCS1 | O=C[C-]1CCCS1 | 34.6 |
| O=C[C]1CNC(F)O1 | O=C[C-]1CNC(F)O1 | 36.7 |
| O=C[C]1CCCSCC1 | O=C[C-]1CCCSCC1 | 39.1 |
| O=C[C]1CCNCNC1 | O=C[C-]1CCNCNC1 | 39.4 |
| O=C[C]1CCCCOC1 | O=C[C-]1CCCCOC1 | 42.4 |
| O=CC1C[N]C(F)O1 | O=CC1C[N-]C(F)O1 | 54.5 |